Geometry (calculated, isolated molecules, Å, at the energy minimum):

14
C3H7ClN2O
N -0.290 0.754 1.656
H -0.994 -0.335 -1.524
H 1.500 -0.755 0.216
Cl 0.080 -2.601 -0.093
H 0.275 -0.002 2.013
C -0.276 -0.008 -0.769
H 1.368 -1.210 -1.481
C -1.069 0.350 0.506
H 0.315 1.538 1.457
C 0.808 -1.043 -0.567
N 0.254 1.280 -1.281
H -1.661 -0.522 0.777
O 1.452 1.404 -1.161
H -1.764 1.149 0.250
SMILES: NC[C@H](CCl)N=O